Snake of single atoms of S, S12, computed

Start (Å):
S -0.05 -0.05 -0.02
S 1.13 1.66 -0.05
S 2.55 2.69 -0.09
S 4.07 1.33 -0.04
S 5.09 -0.24 -0.14
S 6.21 -1.84 -0.01
S 7.78 -2.58 -0.08
S 9.11 -1.06 0.02
S 10.17 0.47 0.01
S 11.32 2.16 -0.07
S 13.05 2.34 0.01
S 14.36 0.79 -0.16

Relaxed: 3 S4
Energy released: 11.8 eV, ±2%

Relaxed positions (Å):
S 1.03 0.64 0.04
S 0.84 2.53 -0.00
S 2.87 3.25 -0.01
S 3.92 1.67 0.03
S 5.63 -1.39 -0.12
S 5.77 -3.28 -0.08
S 7.89 -3.66 -0.05
S 8.66 -1.92 -0.09
S 10.56 0.95 -0.11
S 10.91 2.81 -0.05
S 13.06 2.94 -0.06
S 13.64 1.14 -0.12

Heated to 2200 K, 1.5 ps at each temperature: S4 and 4 S2